## Calculated geometry (isolated molecules, Å, at the energy minimum)

### C=CCC(=O)OC(=O)CCc1ccccc1, C13H14O3

Rotational constants (GHz): 0.781, 0.428, 0.330

30
C13H14O3
C -2.04 -1.65 0.32
H 2.73 2.81 -1.15
C 0.10 -1.42 1.64
O -1.63 1.67 -1.09
O -1.88 1.12 1.08
C 2.34 1.83 -0.92
H 0.79 0.66 -0.14
H 0.76 3.76 -0.11
H -2.46 -2.57 -0.08
C 0.25 2.81 0.02
H 2.20 -2.59 -1.37
C -2.42 -0.50 -0.62
H 1.97 -1.20 2.67
H -3.51 -0.44 -0.72
H 2.96 0.98 -1.17
C -0.54 -1.78 0.46
H 3.33 -1.95 0.74
C -1.95 0.82 -0.08
C 2.25 -1.90 0.66
C 1.49 -1.48 1.75
H -2.01 -0.65 -1.61
H -2.48 -1.48 1.30
H -0.06 2.72 1.06
C 1.62 -2.26 -0.52
C 0.23 -2.20 -0.62
H -0.49 -1.07 2.48
O -1.45 3.88 -1.30
C -1.01 2.89 -0.80
C 1.15 1.67 -0.36
H -0.25 -2.48 -1.55

### C=CCC(=O)OC(=O)CO, C6H8O4

Rotational constants (GHz): 1.862, 1.019, 0.768

18
C6H8O4
C -1.17 -0.06 -0.53
O -1.20 1.14 -0.50
H -0.33 -1.46 -1.86
H 2.90 0.10 -0.74
H 1.74 1.51 -0.49
H 0.25 1.53 1.40
O -1.40 -0.05 -2.91
H 2.00 -1.01 1.23
O -1.10 -0.85 0.56
C 0.53 0.54 1.77
C 1.62 -0.04 0.92
H 0.84 0.64 2.81
H -2.08 -1.57 -1.70
H -1.41 0.86 -2.59
C 2.11 0.55 -0.16
C -1.25 -0.87 -1.79
C -0.71 -0.31 1.80
O -1.32 -0.65 2.77